Vibrations of C=C(/C=C/C(N)=O)P(C)C, C7H12NOP (calculated, isolated molecules, harmonic):

Harmonic vibrations (cm^-1): 47, 56, 92, 125, 168, 183, 196, 216, 230, 240, 265, 278, 349, 447, 490, 505, 572, 612, 661, 682, 700, 733, 756, 831, 878, 888, 924, 932, 936, 968, 991, 1011, 1092, 1240, 1272, 1315, 1319, 1329, 1382, 1441, 1466, 1472, 1478, 1485, 1622, 1628, 1679, 1759, 3029, 3032, 3118, 3120, 3129, 3135, 3140, 3151, 3160, 3238, 3608, 3747
Zero-point energy: 112.3 kcal/mol
Entropy at 298.15 K (vibrations below 60 cm^-1 counted as 60): 461.4 J/(mol K)
Rotational constants (GHz): 2.284, 0.547, 0.476